**Computed enthalpies of isomers (gas phase, 298.15 K, ±0.3 kcal/mol)**

C5H9NO2:

isomer,relative enthalpy (kcal/mol)
NC[C@@H](C=O)CC=O,0.0
N=C(CCO)[C@@H]1CO1,22.0
C=CCNOC(C)=O,26.3
C=CC/C(CO)=N\O,37.8

C10H14F3N5O2S:

isomer,relative enthalpy (kcal/mol)
OC[C@@H]1C[C@@H](Nc2nnno2)[C@@H]2[C@@H](C1)SCN2C(F)(F)F,0.0
OC[C@@H]1C[C@@H]2SCN(C(F)(F)F)[C@H]2[C@H](Nc2nnno2)C1,1.7
OC[C@@H]1C[C@@H](Nc2nnno2)[C@H]2[C@@H](C1)SCN2C(F)(F)F,1.8
OC[C@@H]1C[C@@H]2SCN(C(F)(F)F)[C@@H]2[C@H](Nc2nnno2)C1,2.6